# Calculated bond strengths (isolated molecules, 298.15 K, some bonds left out, from a machine-learned potential, ±0.6 kcal/mol)

## CN(C)c1cc(CC(O)c2onc(F)c2Br)ccn1

bond: radicals formed; bond dissociation enthalpy (kcal/mol)
- C-C: [CH2]c1ccnc(N(C)C)c1 + O[CH]c1onc(F)c1Br; 64.1
- C-N: [CH3] + C[N]c1cc(CC(O)c2onc(F)c2Br)ccn1; 75.4
- C-O: CN(C)c1cc(C[CH]c2onc(F)c2Br)ccn1 + [OH]; 81.7
- C-H: CN(C)c1cc(C[C](O)c2onc(F)c2Br)ccn1 + [H]; 82.6
- C-Br: CN(C)c1cc(CC(O)c2[c]c(F)no2)ccn1 + [Br]; 86.5
- C-H: [CH2]N(C)c1cc(CC(O)c2onc(F)c2Br)ccn1 + [H]; 90.8
- C-H: CN(C)c1cc([CH]C(O)c2onc(F)c2Br)ccn1 + [H]; 92.7
- C-N: C[N]C + OC(Cc1c[c]ncc1)c1onc(F)c1Br; 97.7
- C-C: CN(C)c1c[c]ccn1 + [CH2]C(O)c1onc(F)c1Br; 106.4
- C-H: CN(C)c1cc(CC(O)c2onc(F)c2Br)c[c]n1 + [H]; 106.8
- O-H: CN(C)c1cc(CC([O])c2onc(F)c2Br)ccn1 + [H]; 107.7
- C-H: CN(C)c1[c]c(CC(O)c2onc(F)c2Br)ccn1 + [H]; 111.0
- C-C: CN(C)c1cc(C[CH]O)ccn1 + Fc1no[c]c1Br; 111.6
- C-H: CN(C)c1cc(CC(O)c2onc(F)c2Br)[c]cn1 + [H]; 114.7
- C-F: CN(C)c1cc(CC(O)c2on[c]c2Br)ccn1 + [F]; 127.6

## CC(=O)CNc1cccc(C(F)(F)F)c1

- C-N: [CH2]C(C)=O + [NH]c1cccc(C(F)(F)F)c1; 70.4
- C-C: C[C]=O + [CH2]Nc1cccc(C(F)(F)F)c1; 76.3
- C-H: CC(=O)[CH]Nc1cccc(C(F)(F)F)c1 + [H]; 77.1
- C-C: [CH3] + O=[C]CNc1cccc(C(F)(F)F)c1; 87.7
- N-H: CC(=O)C[N]c1cccc(C(F)(F)F)c1 + [H]; 92.2
- C-H: [CH2]C(=O)CNc1cccc(C(F)(F)F)c1 + [H]; 96.2
- C-N: CC(=O)C[NH] + FC(F)(F)c1c[c]ccc1; 102.7
- C-C: CC(=O)CNc1c[c]ccc1 + F[C](F)F; 111.0
- C-H: CC(=O)CNc1c[c]cc(C(F)(F)F)c1 + [H]; 113.0
- C-H: CC(=O)CNc1[c]ccc(C(F)(F)F)c1 + [H]; 113.4
- C-H: CC(=O)CNc1[c]c(C(F)(F)F)ccc1 + [H]; 114.0
- C-H: CC(=O)CNc1cc[c]c(C(F)(F)F)c1 + [H]; 115.2
- C-F: CC(=O)CNc1cccc([C](F)F)c1 + [F]; 120.3

## O=C1CCC(F)CC1Br

- C-Br: O=C1[CH]CC(F)CC1 + [Br]; 60.6
- C-H: O=C1CCC(F)C[C]1Br + [H]; 88.8
- C-H: O=C1[CH]CC(F)CC1Br + [H]; 92.2
- C-H: O=C1CCC(F)[CH]C1Br + [H]; 96.7
- C-H: O=C1CC[C](F)CC1Br + [H]; 99.2
- C-H: O=C1C[CH]C(F)CC1Br + [H]; 100.1
- C-F: O=C1CC[CH]CC1Br + [F]; 114.1

## NC(=O)CNC(=O)c1cccc(O)c1

- C-C: N[C]=O + [CH2]NC(=O)c1cccc(O)c1; 82.0
- C-H: NC(=O)[CH]NC(=O)c1cccc(O)c1 + [H]; 84.3
- O-H: NC(=O)CNC(=O)c1cccc([O])c1 + [H]; 89.1
- C-N: [CH2]C(N)=O + [NH]C(=O)c1cccc(O)c1; 93.0
- C-N: [NH]CC(N)=O + O=[C]c1cccc(O)c1; 96.1
- C-N: [NH2] + O=[C]CNC(=O)c1cccc(O)c1; 101.4
- C-C: NC(=O)CN[C]=O + Oc1c[c]ccc1; 102.9
- N-H: NC(=O)C[N]C(=O)c1cccc(O)c1 + [H]; 107.2
- C-H: NC(=O)CNC(=O)c1[c]ccc(O)c1 + [H]; 112.0
- C-O: NC(=O)CNC(=O)c1c[c]ccc1 + [OH]; 112.2
- C-H: NC(=O)CNC(=O)c1[c]c(O)ccc1 + [H]; 112.7
- C-H: NC(=O)CNC(=O)c1c[c]cc(O)c1 + [H]; 113.1
- C-H: NC(=O)CNC(=O)c1cc[c]c(O)c1 + [H]; 114.1
- N-H: [NH]C(=O)CNC(=O)c1cccc(O)c1 + [H]; 114.1

## CC(=O)NC1CC(S(C)(=O)=O)CCC1N(C)C

- C-S: CC(=O)NC1CC([S](=O)=O)CCC1N(C)C + [CH3]; 72.7
- C-S: CC(=O)NC1C[CH]CCC1N(C)C + C[S](=O)=O; 72.9
- C-N: C[N]C1CCC(S(C)(=O)=O)CC1NC(C)=O + [CH3]; 78.0
- C-N: CC(=O)NC1[CH]CCC(S(C)(=O)=O)C1 + C[N]C; 80.5
- C-C: [CH3] + CN(C)C1CCC(S(C)(=O)=O)CC1N[C]=O; 88.7
- C-H: CC(=O)N[C]1CC(S(C)(=O)=O)CCC1N(C)C + [H]; 92.2
- C-H: CC(=O)NC1CC(S(C)(=O)=O)CC[C]1N(C)C + [H]; 93.6
- C-H: CC(=O)NC1C[C](S(C)(=O)=O)CCC1N(C)C + [H]; 97.7
- C-N: C[C]=O + CN(C)C1CCC(S(C)(=O)=O)CC1[NH]; 98.2
- C-H: [CH2]C(=O)NC1CC(S(C)(=O)=O)CCC1N(C)C + [H]; 98.9
- C-N: CC([NH])=O + CN(C)C1[CH]CC(S(C)(=O)=O)CC1; 99.1
- C-H: CC(=O)NC1CC(S(C)(=O)=O)C[CH]C1N(C)C + [H]; 99.2
- C-H: CC(=O)NC1CC(S(C)(=O)=O)[CH]CC1N(C)C + [H]; 100.9
- C-H: CC(=O)NC1[CH]C(S(C)(=O)=O)CCC1N(C)C + [H]; 101.2
- C-H: [CH2]S(=O)(=O)C1CCC(N(C)C)C(NC(C)=O)C1 + [H]; 104.8
- N-H: CC(=O)[N]C1CC(S(C)(=O)=O)CCC1N(C)C + [H]; 107.6

## CC(C)(C)C=CCO

- C-C: [CH3] + C[C](C)C=CCO; 73.2
- C-O: [CH2]C=CC(C)(C)C + [OH]; 79.9
- C-H: CC(C)(C)C=C[CH]O + [H]; 80.7
- C-C: [CH]=CC(C)(C)C + [CH2]O; 97.4
- C-C: C[C](C)C + [CH]=CCO; 98.3
- C-H: [CH2]C(C)(C)C=CCO + [H]; 102.4
- O-H: CC(C)(C)C=CC[O] + [H]; 105.6
- C-H: CC(C)(C)[C]=CCO + [H]; 108.2
- C-H: CC(C)(C)C=[C]CO + [H]; 109.3

## CCc1cccc(NCOC(C)=O)c1

- C-C: [CH3] + [CH2]c1cccc(NCOC(C)=O)c1; 77.5
- C-N: CCc1cccc([NH])c1 + [CH2]OC(C)=O; 78.0
- C-O: [CH2]Nc1cccc(CC)c1 + CC([O])=O; 85.4
- C-H: C[CH]c1cccc(NCOC(C)=O)c1 + [H]; 87.3
- N-H: CCc1cccc([N]COC(C)=O)c1 + [H]; 92.5
- C-C: CCc1cccc(NCO[C]=O)c1 + [CH3]; 93.7
- C-H: CCc1cccc(N[CH]OC(C)=O)c1 + [H]; 97.6
- C-H: [CH2]C(=O)OCNc1cccc(CC)c1 + [H]; 98.6
- C-H: [CH2]Cc1cccc(NCOC(C)=O)c1 + [H]; 101.8
- C-O: CCc1cccc(NC[O])c1 + C[C]=O; 102.0
- C-C: [CH2]C + CC(=O)OCNc1c[c]ccc1; 102.1
- C-N: CCc1c[c]ccc1 + CC(=O)OC[NH]; 104.2
- C-H: CCc1[c]c(NCOC(C)=O)ccc1 + [H]; 112.4
- C-H: CCc1c[c]cc(NCOC(C)=O)c1 + [H]; 112.4
- C-H: CCc1cc[c]c(NCOC(C)=O)c1 + [H]; 112.9
- C-H: CCc1[c]ccc(NCOC(C)=O)c1 + [H]; 113.6

## NC(=O)C1CCC(N)CC1O

- C-N: NC(=O)C1CC[CH]CC1O + [NH2]; 88.7
- C-C: N[C]=O + NC1CC[CH]C(O)C1; 90.2
- C-H: N[C]1CCC(C(N)=O)C(O)C1 + [H]; 93.1
- C-H: NC(=O)[C]1CCC(N)CC1O + [H]; 94.9
- C-H: NC(=O)C1CCC(N)C[C]1O + [H]; 95.7
- C-O: NC(=O)C1[CH]CC(N)CC1 + [OH]; 100.0
- C-H: NC(=O)C1[CH]CC(N)CC1O + [H]; 100.7
- C-N: [NH2] + NC1CCC([C]=O)C(O)C1; 100.9
- C-H: NC(=O)C1C[CH]C(N)CC1O + [H]; 101.8
- N-H: [NH]C1CCC(C(N)=O)C(O)C1 + [H]; 102.5
- C-H: NC(=O)C1CCC(N)[CH]C1O + [H]; 103.6
- O-H: NC(=O)C1CCC(N)CC1[O] + [H]; 109.0
- N-H: [NH]C(=O)C1CCC(N)CC1O + [H]; 115.0